# Dissociation curves of CBr and C1CCCC1, Br···H, computed (gas phase, molecules kept rigid in the shapes that they have in contact, zero with the same shapes far apart, machine-learned potential, ±0.4 kJ/mol)

{"distance_angstrom": 2.72, "interaction_energy_kj_per_mol": -5}
{"distance_angstrom": 2.92, "interaction_energy_kj_per_mol": -9}
{"distance_angstrom": 3.12, "interaction_energy_kj_per_mol": -10}
{"distance_angstrom": 3.32, "interaction_energy_kj_per_mol": -10}
{"distance_angstrom": 3.52, "interaction_energy_kj_per_mol": -8}
{"distance_angstrom": 3.82, "interaction_energy_kj_per_mol": -7}
{"distance_angstrom": 4.12, "interaction_energy_kj_per_mol": -5}
{"distance_angstrom": 4.62, "interaction_energy_kj_per_mol": -3}
{"distance_angstrom": 5.12, "interaction_energy_kj_per_mol": -2}
{"distance_angstrom": 6.12, "interaction_energy_kj_per_mol": -1}
{"distance_angstrom": 7.12, "interaction_energy_kj_per_mol": 0}
{"distance_angstrom": 9.12, "interaction_energy_kj_per_mol": 0}